Tautomers (calculated, gas phase, 298.15 K, ±1.7 kJ/mol)

{"tautomer_a": "CC(O)=NCNCc1ccccc1", "tautomer_b": "CC(=O)NCNCc1ccccc1", "delta_h_a_to_b_kj_per_mol": -49, "delta_g_a_to_b_kj_per_mol": -53}
{"tautomer_a": "C=C(O)NCNCc1ccccc1", "tautomer_b": "CC(=O)NCNCc1ccccc1", "delta_h_a_to_b_kj_per_mol": -105, "delta_g_a_to_b_kj_per_mol": -109}
{"tautomer_a": "C=C(O)OCNCBr", "tautomer_b": "CC(=O)OCNCBr", "delta_h_a_to_b_kj_per_mol": -120, "delta_g_a_to_b_kj_per_mol": -120}
{"tautomer_a": "C=C(O)OCNCC#N", "tautomer_b": "CC(=O)OCNCC#N", "delta_h_a_to_b_kj_per_mol": -115, "delta_g_a_to_b_kj_per_mol": -114}
{"tautomer_a": "C=C(O)OCNCC(=O)O", "tautomer_b": "CC(=O)OCNCC(=O)O", "delta_h_a_to_b_kj_per_mol": -103, "delta_g_a_to_b_kj_per_mol": -109}
{"tautomer_a": "C=C(O)OCNC=C(O)O", "tautomer_b": "CC(=O)OCNCC(=O)O", "delta_h_a_to_b_kj_per_mol": -207, "delta_g_a_to_b_kj_per_mol": -208}
{"tautomer_a": "CC(=O)OCNC=C(O)O", "tautomer_b": "CC(=O)OCNCC(=O)O", "delta_h_a_to_b_kj_per_mol": -93, "delta_g_a_to_b_kj_per_mol": -90}
{"tautomer_a": "C=C(O)OCNCC1CC1", "tautomer_b": "CC(=O)OCNCC1CC1", "delta_h_a_to_b_kj_per_mol": -113, "delta_g_a_to_b_kj_per_mol": -114}
{"tautomer_a": "C=C(O)OCNCC=O", "tautomer_b": "CC(=O)OCNCC=O", "delta_h_a_to_b_kj_per_mol": -111, "delta_g_a_to_b_kj_per_mol": -115}
{"tautomer_a": "CC(=O)OCNC=CO", "tautomer_b": "CC(=O)OCNCC=O", "delta_h_a_to_b_kj_per_mol": -30, "delta_g_a_to_b_kj_per_mol": -30}
{"tautomer_a": "C=C(O)OCNC=CO", "tautomer_b": "CC(=O)OCNCC=O", "delta_h_a_to_b_kj_per_mol": -135, "delta_g_a_to_b_kj_per_mol": -136}
{"tautomer_a": "C=C(O)OCNCCl", "tautomer_b": "CC(=O)OCNCCl", "delta_h_a_to_b_kj_per_mol": -122, "delta_g_a_to_b_kj_per_mol": -121}
{"tautomer_a": "C=C(O)OCNCN", "tautomer_b": "CC(=O)OCNCN", "delta_h_a_to_b_kj_per_mol": -119, "delta_g_a_to_b_kj_per_mol": -121}